## Bond lengths and angles of O=C[C@@H](O)/C=C/C(F)F (calculated, gas phase, atoms numbered as in the SMILES, hydrogens last)

| bond | length (Å) |
| --- | --- |
| O1=C2 | 1.206 |
| C2-C3 | 1.516 |
| C3-O4 | 1.394 |
| C3-C5 | 1.503 |
| C5=C6 | 1.328 |
| C6-C7 | 1.490 |
| C7-F8 | 1.358 |
| C7-F9 | 1.362 |

| angle | value (degrees) |
| --- | --- |
| O1-C2-C3 | 121.2 |
| C2-C3-O4 | 110.3 |
| C2-C3-C5 | 109.1 |
| O4-C3-C5 | 112.8 |
| C3-C5-C6 | 122.8 |
| C5-C6-C7 | 123.0 |
| C6-C7-F8 | 111.6 |
| C6-C7-F9 | 109.5 |
| F8-C7-F9 | 107.2 |